Computed tautomers (gas phase, 298.15 K, ±0.009 to 0.04 eV)

tautomer A,tautomer B,ΔH (A to B) (eV),ΔG (A to B) (eV),B at equilibrium (%)
O=CC1=CC(=O)CC(S)=C1,O=Cc1cc(O)cc(S)c1,-0.734,-0.716,>99
O=CC1=CC(=O)CC(=S)C1,O=Cc1cc(O)cc(S)c1,-0.907,-0.906,>99
O=CC1=CC(=S)C=C(O)C1,O=Cc1cc(O)cc(S)c1,-0.724,-0.743,>99
O=CC1=CC(=O)C=C(S)C1,O=Cc1cc(O)cc(S)c1,-0.620,-0.617,>99
C=NOC(=O)CC=C(C)O,C=NOC(=O)CCC(C)=O,-0.441,-0.474,>99
C=NOC(O)=CCC(C)=O,C=NOC(=O)CCC(C)=O,-0.882,-0.900,>99
C=NOC(=O)CCC(=C)O,C=NOC(=O)CCC(C)=O,-0.510,-0.533,>99
C=NOC(O)=CCC(=C)O,C=NOC(=O)CCC(C)=O,-1.471,-1.493,>99
O=C(O)CC=C(O)OP(=O)(O)O,O=C(O)CCC(=O)OP(=O)(O)O,-0.882,-0.900,>99
O=C(CC=C(O)O)OP(=O)(O)O,O=C(O)CCC(=O)OP(=O)(O)O,-1.119,-1.120,>99
O=P(O)(O)OC(O)=CC=C(O)O,O=C(O)CCC(=O)OP(=O)(O)O,-1.925,-1.884,>99
CC=C1N=CC(N=C(C)O)=CN1,CCc1ncc(NC(C)=O)cn1,-1.478,-1.492,>99
CC=C1N=CC(NC(C)=O)=CN1,CCc1ncc(NC(C)=O)cn1,-1.009,-0.996,>99
C=C(O)Nc1cnc(CC)nc1,CCc1ncc(NC(C)=O)cn1,-1.039,-1.067,>99
CC=C=S,CC#CS,0.446,0.395,<1
CCC1=COC(=Cc2ccccc2)N1,CCc1coc(Cc2ccccc2)n1,-0.854,-0.858,>99
CC1CC(C)N(C(O)=Nc2n[nH]c(N(C)C)c2Br)C1S(N)(=O)=O,CC1CC(C)N(C(=O)Nc2[nH]nc(N(C)C)c2Br)C1S(N)(=O)=O,-0.421,-0.425,>99
CC1CC(C)N(C(=O)NC2=NN=C(N(C)C)C2Br)C1S(N)(=O)=O,CC1CC(C)N(C(=O)Nc2[nH]nc(N(C)C)c2Br)C1S(N)(=O)=O,-0.464,-0.445,>99
CC1CC(C)N(C(=O)N=c2[nH][nH]c(N(C)C)c2Br)C1S(N)(=O)=O,CC1CC(C)N(C(=O)Nc2[nH]nc(N(C)C)c2Br)C1S(N)(=O)=O,-0.587,-0.593,>99
CC1CC(C)N(C(=O)Nc2n[nH]c(N(C)C)c2Br)C1S(N)(=O)=O,CC1CC(C)N(C(=O)Nc2[nH]nc(N(C)C)c2Br)C1S(N)(=O)=O,-0.334,-0.327,>99